A distorted molecule, computed positions (Å) and forces (eV/Å, ±0.009). Atoms in the order of the SMILES, hydrogens last

C=C[C@@H](OC/C=C/C(C)(C)C)[S@](C)=O

Energy above the relaxed shape: 5.978 eV

34
positions, forces
C 0.422 -3.440 -1.569 -6.308 -8.144 -10.814
C 0.995 -2.828 -0.759 12.142 6.880 11.335
C 0.589 -1.949 0.383 -2.681 0.843 -1.241
O -0.854 -1.894 0.295 0.961 1.334 1.067
C -1.480 -0.573 0.794 1.572 -3.511 1.893
C -1.158 0.469 -0.132 -0.962 -1.445 0.001
C -0.461 1.448 0.302 2.830 5.832 -0.772
C -0.037 2.740 -0.533 -1.909 -3.721 -2.489
C -0.588 3.962 0.049 -3.039 -1.259 1.532
C -0.602 2.668 -1.906 -3.069 -8.275 0.847
C 1.425 2.652 -0.673 -0.233 9.411 4.195
S 1.170 -2.528 2.007 2.633 -3.348 -3.193
C 0.223 -4.056 2.142 -1.494 1.156 3.369
O 0.763 -1.624 3.005 -1.822 3.044 3.141
H 0.926 -4.053 -2.408 -1.124 0.976 1.679
H -0.616 -3.413 -1.419 -1.724 -0.232 -0.995
H 2.136 -2.985 -0.635 -1.377 0.580 -0.675
H 1.025 -0.905 0.256 -0.322 -1.167 0.242
H -1.075 -0.381 1.891 -1.189 -0.390 -2.275
H -2.459 -1.005 0.705 -0.937 0.814 0.613
H -1.441 0.376 -1.146 -0.538 0.063 -0.770
H 0.082 1.619 1.214 -0.631 -0.968 1.047
H -0.142 3.997 0.980 0.586 0.965 2.376
H -0.493 4.849 -0.465 0.899 1.766 -1.389
H -1.734 3.875 0.188 1.777 -0.179 -0.051
H -0.196 1.725 -2.537 -0.735 1.159 1.742
H -1.726 2.493 -1.996 1.293 0.577 0.453
H -0.328 3.273 -2.581 1.954 5.837 -4.208
H 1.702 3.702 -1.238 -0.227 -2.315 1.188
H 1.803 2.872 0.405 0.177 -0.757 -1.733
H 1.919 1.975 -1.150 2.272 -4.692 -2.626
H 0.540 -4.699 1.348 0.048 -0.608 -0.238
H -0.940 -3.726 2.063 2.707 -1.164 0.433
H 0.611 -4.448 3.321 -1.531 0.936 -3.679